Electron affinities of radicals, computed (gas phase, 298.15 K, ±0.5 kcal/mol)

{"radical": "CC(C)CN(C)C(=O)[CH]c1ccccc1", "anion": "CC(C)CN(C)C(=O)[CH-]c1ccccc1", "electron_affinity_kcal_per_mol": 42.0}
{"radical": "C[CH]C(=O)N(C)CC#N", "anion": "C[CH-]C(=O)N(C)CC#N", "electron_affinity_kcal_per_mol": 42.9}
{"radical": "CCC(=O)N(C)[CH]C#N", "anion": "CCC(=O)N(C)[CH-]C#N", "electron_affinity_kcal_per_mol": 41.3}
{"radical": "CCC(=O)N(C)[CH]C(=O)O", "anion": "CCC(=O)N(C)[CH-]C(=O)O", "electron_affinity_kcal_per_mol": 49.4}
{"radical": "C[CH]C(=O)N(C)CC(=O)OC", "anion": "C[CH-]C(=O)N(C)CC(=O)OC", "electron_affinity_kcal_per_mol": 34.5}
{"radical": "CCC(=O)N(C)[CH]C(=O)OC", "anion": "CCC(=O)N(C)[CH-]C(=O)OC", "electron_affinity_kcal_per_mol": 43.2}
{"radical": "CCC(=O)N(C)[CH]C(C)=O", "anion": "CCC(=O)N(C)[CH-]C(C)=O", "electron_affinity_kcal_per_mol": 46.6}
{"radical": "[CH2]C(=O)CN(C)C(=O)CC", "anion": "[CH2-]C(=O)CN(C)C(=O)CC", "electron_affinity_kcal_per_mol": 53.6}
{"radical": "C[CH]C(=O)N(C)CC(C)C", "anion": "C[CH-]C(=O)N(C)CC(C)C", "electron_affinity_kcal_per_mol": 32.1}
{"radical": "C[CH]C(=O)N(C)CC(F)(F)F", "anion": "C[CH-]C(=O)N(C)CC(F)(F)F", "electron_affinity_kcal_per_mol": 38.7}
{"radical": "C[CH]C(=O)N(C)CC1CC1", "anion": "C[CH-]C(=O)N(C)CC1CC1", "electron_affinity_kcal_per_mol": 32.7}
{"radical": "C[CH]C(=O)N(C)CCN", "anion": "C[CH-]C(=O)N(C)CCN", "electron_affinity_kcal_per_mol": 35.6}
{"radical": "CCC(=O)N(C)CC[NH]", "anion": "CCC(=O)N(C)CC[NH-]", "electron_affinity_kcal_per_mol": 27.6}
{"radical": "CCC(=O)N(C)CC[O]", "anion": "CCC(=O)N(C)CC[O-]", "electron_affinity_kcal_per_mol": 53.7}
{"radical": "C[CH]C(=O)N(C)CCOC", "anion": "C[CH-]C(=O)N(C)CCOC", "electron_affinity_kcal_per_mol": 32.2}
{"radical": "C[CH]C(=O)N(C)CCc1ccccc1", "anion": "C[CH-]C(=O)N(C)CCc1ccccc1", "electron_affinity_kcal_per_mol": 34.3}